## Conformers (computed, gas phase, atoms numbered as in the SMILES, hydrogens last, ±0.1 kcal/mol)

### C=C[C@@H](N/C=C\OC(F)(F)F)c1ccccc1

| conformer | shape | ΔE (kcal/mol) |
| --- | --- | --- |
| 1 | C1-C2-C3-N4 117°; C2-C3-N4-C5 -178°; C3-N4-C5-C6 147°; C5-C6-O7-C8 -138°; C6-O7-C8-F9 61° | 0.00 |
| 2 | C1-C2-C3-N4 122°; C2-C3-N4-C5 -62°; C3-N4-C5-C6 -149°; C5-C6-O7-C8 135°; C6-O7-C8-F9 177° | 0.14 |
| 3 | C1-C2-C3-N4 121°; C2-C3-N4-C5 -64°; C3-N4-C5-C6 -148°; C5-C6-O7-C8 -133°; C6-O7-C8-F9 -179° | 0.29 |
| 4 | C1-C2-C3-N4 -124°; C2-C3-N4-C5 -173°; C3-N4-C5-C6 -145°; C5-C6-O7-C8 -141°; C6-O7-C8-F9 61° | 0.32 |
| 5 | C1-C2-C3-N4 -11°; C2-C3-N4-C5 -180°; C3-N4-C5-C6 146°; C5-C6-O7-C8 169°; C6-O7-C8-F9 180° | 0.66 |

### C=C[C@@H](N/C=C/OC)C(F)F

| conformer | shape | ΔE (kcal/mol) |
| --- | --- | --- |
| 1 | C1-C2-C3-N4 129°; C2-C3-N4-C5 -69°; C3-N4-C5-C6 -11°; C5-C6-O7-C8 -2°; C2-C3-C9-F10 -61° | 0.00 |
| 2 | C1-C2-C3-N4 15°; C2-C3-N4-C5 -168°; C3-N4-C5-C6 16°; C5-C6-O7-C8 2°; C2-C3-C9-F10 62° | 0.25 |
| 3 | C1-C2-C3-N4 -131°; C2-C3-N4-C5 64°; C3-N4-C5-C6 122°; C5-C6-O7-C8 3°; C2-C3-C9-F10 -177° | 0.35 |
| 4 | C1-C2-C3-N4 14°; C2-C3-N4-C5 -165°; C3-N4-C5-C6 14°; C5-C6-O7-C8 -134°; C2-C3-C9-F10 -56° | 1.09 |
| 5 | C1-C2-C3-N4 12°; C2-C3-N4-C5 75°; C3-N4-C5-C6 -25°; C5-C6-O7-C8 0°; C2-C3-C9-F10 174° | 1.60 |

### C=C[C@@H](N/C=C/OC)C(N)=O

| conformer | shape | ΔE (kcal/mol) |
| --- | --- | --- |
| 1 | C1-C2-C3-N4 134°; C2-C3-N4-C5 -84°; C3-N4-C5-C6 17°; C5-C6-O7-C8 3°; C2-C3-C9-N10 39°; hydrogen bond N4-H···O11 2.08 Å | 0.00 |
| 2 | C1-C2-C3-N4 128°; C2-C3-N4-C5 -164°; C3-N4-C5-C6 -13°; C5-C6-O7-C8 -3°; C2-C3-C9-N10 -86° | 0.12 |
| 3 | C1-C2-C3-N4 128°; C2-C3-N4-C5 -164°; C3-N4-C5-C6 -15°; C5-C6-O7-C8 -148°; C2-C3-C9-N10 -86° | 0.65 |
| 4 | C1-C2-C3-N4 9°; C2-C3-N4-C5 -85°; C3-N4-C5-C6 136°; C5-C6-O7-C8 3°; C2-C3-C9-N10 -139° | 1.27 |

### C=C[C@@H](N/C=C\OC)C(N)=O

| conformer | shape | ΔE (kcal/mol) |
| --- | --- | --- |
| 1 | C1-C2-C3-N4 7°; C2-C3-N4-C5 -84°; C3-N4-C5-C6 142°; C5-C6-O7-C8 -169°; C2-C3-C9-N10 -138° | 0.00 |
| 2 | C1-C2-C3-N4 -8°; C2-C3-N4-C5 -166°; C3-N4-C5-C6 144°; C5-C6-O7-C8 -161°; C2-C3-C9-N10 -101° | 0.44 |
| 3 | C1-C2-C3-N4 128°; C2-C3-N4-C5 -75°; C3-N4-C5-C6 -146°; C5-C6-O7-C8 156°; C2-C3-C9-N10 37° | 1.10 |
| 4 | C1-C2-C3-N4 133°; C2-C3-N4-C5 -58°; C3-N4-C5-C6 -142°; C5-C6-O7-C8 158°; C2-C3-C9-N10 -90° | 1.55 |
| 5 | C1-C2-C3-N4 18°; C2-C3-N4-C5 65°; C3-N4-C5-C6 146°; C5-C6-O7-C8 155°; C2-C3-C9-N10 -133° | 1.79 |

### C=C[C@@H](N/C=C\OC)C1CCC1

| conformer | shape | ΔE (kcal/mol) |
| --- | --- | --- |
| 1 | C1-C2-C3-N4 -6°; C2-C3-N4-C5 -71°; C3-N4-C5-C6 144°; C5-C6-O7-C8 153°; C2-C3-C9-C10 168° | 0.00 |
| 2 | C1-C2-C3-N4 -3°; C2-C3-N4-C5 -76°; C3-N4-C5-C6 142°; C5-C6-O7-C8 152°; C2-C3-C9-C10 -74° | 0.30 |
| 3 | C1-C2-C3-N4 124°; C2-C3-N4-C5 -65°; C3-N4-C5-C6 -144°; C5-C6-O7-C8 -159°; C2-C3-C9-C10 -66° | 1.08 |
| 4 | C1-C2-C3-N4 125°; C2-C3-N4-C5 -172°; C3-N4-C5-C6 142°; C5-C6-O7-C8 -155°; C2-C3-C9-C10 163° | 1.16 |
| 5 | C1-C2-C3-N4 128°; C2-C3-N4-C5 -66°; C3-N4-C5-C6 -144°; C5-C6-O7-C8 -155°; C2-C3-C9-C10 55° | 1.18 |

### C=C[C@@H](N/C=C\OC)c1ccc(C)cc1

| conformer | shape | ΔE (kcal/mol) |
| --- | --- | --- |
| 1 | C1-C2-C3-N4 119°; C2-C3-N4-C5 -175°; C3-N4-C5-C6 142°; C5-C6-O7-C8 -158°; C2-C3-C9-C10 97° | 0.00 |
| 2 | C1-C2-C3-N4 123°; C2-C3-N4-C5 -65°; C3-N4-C5-C6 -143°; C5-C6-O7-C8 155°; C2-C3-C9-C10 98° | 0.16 |
| 3 | C1-C2-C3-N4 122°; C2-C3-N4-C5 -65°; C3-N4-C5-C6 -144°; C5-C6-O7-C8 160°; C2-C3-C9-C10 99° | 0.17 |
| 4 | C1-C2-C3-N4 119°; C2-C3-N4-C5 -175°; C3-N4-C5-C6 144°; C5-C6-O7-C8 156°; C2-C3-C9-C10 95° | 0.20 |
| 5 | C1-C2-C3-N4 0°; C2-C3-N4-C5 73°; C3-N4-C5-C6 -142°; C5-C6-O7-C8 -172°; C2-C3-C9-C10 161° | 1.14 |